Calculated electron affinities of radicals (isolated molecules, 298.15 K, ±0.5 kcal/mol)

radical: anion | electron affinity (kcal/mol)
C[Si](C)(C)C1CCC1CC[O]: C[Si](C)(C)C1CCC1CC[O-] | 51.9